Computed positions (Å), relaxed molecules. Atoms in the order of the SMILES, hydrogens last

**C#CC[C@H]1CC[C@@H]1P(C)C**

{"atoms": ["C", "C", "C", "C", "C", "C", "C", "P", "C", "C", "H", "H", "H", "H", "H", "H", "H", "H", "H", "H", "H", "H", "H", "H", "H"],
 "positions": [[3.011, 1.333, -0.981], [1.894, 1.221, -1.421], [0.535, 1.061, -1.939], [-0.156, -0.199, -1.43], [0.527, -1.567, -1.633], [-0.003, -1.988, -0.246], [-0.189, -0.487, 0.093], [-1.681, -0.01, 1.042], [-1.328, 1.776, 1.301], [-1.171, -0.649, 2.688], [3.997, 1.446, -0.603], [-0.05, 1.942, -1.666], [0.575, 1.036, -3.03], [-1.172, -0.225, -1.829], [0.227, -2.157, -2.497], [1.611, -1.46, -1.623], [0.658, -2.564, 0.397], [-0.966, -2.497, -0.319], [0.716, -0.092, 0.563], [-0.31, 1.941, 1.659], [-1.468, 2.319, 0.367], [-2.031, 2.182, 2.028], [-1.893, -0.341, 3.444], [-1.153, -1.738, 2.664], [-0.181, -0.285, 2.972]]}

Triple bond: C1#C2

**CC(=O)CCC(=C=O)[S@](C)=O**

{"atoms": ["C", "C", "O", "C", "C", "C", "C", "O", "S", "C", "O", "H", "H", "H", "H", "H", "H", "H", "H", "H", "H"],
 "positions": [[-0.525, 2.408, 2.432], [-1.039, 1.48, 1.364], [-2.197, 1.123, 1.324], [-0.029, 1.008, 0.343], [-0.637, 0.044, -0.668], [0.395, -0.505, -1.627], [0.589, -0.023, -2.838], [0.759, 0.377, -3.913], [1.616, -1.705, -1.156], [0.492, -3.051, -0.762], [2.197, -1.292, 0.142], [0.269, 1.916, 2.995], [-1.333, 2.69, 3.099], [-0.091, 3.298, 1.976], [0.808, 0.535, 0.86], [0.388, 1.884, -0.16], [-1.116, -0.78, -0.142], [-1.432, 0.537, -1.226], [-0.181, -2.738, 0.032], [1.117, -3.871, -0.415], [-0.054, -3.336, -1.659]]}

Double bonds: C2=O3, C6=C7, C7=O8, S9=O11

**O=C(O)[C@H](CC(F)F)c1ccc([N+](=O)[O-])cc1**

{"atoms": ["O", "C", "O", "C", "C", "C", "F", "F", "C", "C", "C", "C", "N", "O", "O", "C", "C", "H", "H", "H", "H", "H", "H", "H", "H", "H"],
 "positions": [[-0.814, -0.84, -2.836], [-0.499, -1.353, -1.794], [0.316, -2.417, -1.714], [-0.93, -0.879, -0.422], [-2.172, 0.005, -0.509], [-3.38, -0.73, -1.023], [-4.458, 0.093, -0.984], [-3.657, -1.79, -0.208], [0.224, -0.135, 0.217], [0.713, -0.527, 1.461], [1.756, 0.165, 2.061], [2.299, 1.25, 1.394], [3.405, 1.987, 2.019], [3.858, 2.947, 1.414], [3.803, 1.593, 3.105], [1.837, 1.665, 0.154], [0.793, 0.963, -0.431], [0.58, -2.637, -2.617], [-1.144, -1.763, 0.179], [-2.414, 0.384, 0.485], [-1.986, 0.852, -1.166], [-3.277, -1.108, -2.038], [0.28, -1.381, 1.962], [2.152, -0.123, 3.022], [2.293, 2.513, -0.33], [0.426, 1.266, -1.402]]}

Double bonds: O1=C2, N13=O14
Aromatic bonds: C9:C10, C9:C17, C10:C11, C11:C12, C12:C16, C16:C17

**O=C1NC(=O)[C@H](S)[C@@H]1[C@H]1CO1**

{"atoms": ["O", "C", "N", "C", "O", "C", "S", "C", "C", "C", "O", "H", "H", "H", "H", "H", "H", "H"],
 "positions": [[2.094, 0.354, 1.369], [1.332, -0.224, 0.636], [1.69, -0.884, -0.519], [0.647, -1.511, -1.181], [0.73, -2.057, -2.246], [-0.57, -1.41, -0.261], [-2.134, -1.239, -1.134], [-0.179, -0.346, 0.792], [-0.858, 0.98, 0.562], [-0.189, 2.274, 0.671], [-0.443, 1.677, -0.614], [2.63, -0.868, -0.882], [-0.646, -2.386, 0.225], [-1.83, -0.096, -1.762], [-0.401, -0.68, 1.806], [-1.932, 0.951, 0.7], [-0.793, 3.145, 0.883], [0.852, 2.318, 0.957]]}

Double bonds: O1=C2, C4=O5

**CC(=O)N[C@H](CN)c1ccccc1**

{"atoms": ["C", "C", "O", "N", "C", "C", "N", "C", "C", "C", "C", "C", "C", "H", "H", "H", "H", "H", "H", "H", "H", "H", "H", "H", "H", "H", "H"],
 "positions": [[-2.083, 1.2, 2.733], [-1.031, 0.406, 1.997], [-0.776, -0.751, 2.278], [-0.412, 1.057, 0.971], [0.716, 0.435, 0.305], [1.407, 1.498, -0.545], [1.71, 2.682, 0.257], [0.305, -0.728, -0.568], [-0.768, -0.607, -1.449], [-1.104, -1.657, -2.295], [-0.368, -2.838, -2.27], [0.7, -2.964, -1.391], [1.033, -1.913, -0.543], [-2.13, 2.239, 2.418], [-3.049, 0.73, 2.557], [-1.877, 1.148, 3.799], [-0.387, 2.065, 0.996], [1.417, 0.06, 1.058], [0.727, 1.798, -1.343], [2.28, 1.037, -1.016], [2.441, 2.478, 0.927], [2.052, 3.43, -0.331], [-1.35, 0.304, -1.457], [-1.941, -1.556, -2.971], [-0.633, -3.656, -2.924], [1.267, -3.884, -1.356], [1.849, -2.019, 0.159]]}

Double bond: C2=O3
Aromatic bonds: C8:C9, C8:C13, C9:C10, C10:C11, C11:C12, C12:C13

**COCC(=N)OCSC**

{"atoms": ["C", "O", "C", "C", "N", "O", "C", "S", "C", "H", "H", "H", "H", "H", "H", "H", "H", "H", "H", "H"],
 "positions": [[-1.59, -1.323, -2.292], [-1.513, 0.084, -2.438], [-0.39, 0.62, -1.793], [-0.611, 0.784, -0.306], [-1.709, 0.713, 0.316], [0.562, 1.053, 0.308], [0.499, 1.191, 1.727], [0.56, -0.376, 2.59], [2.304, -0.752, 2.334], [-0.719, -1.803, -2.746], [-2.488, -1.648, -2.806], [-1.648, -1.614, -1.241], [-0.201, 1.602, -2.225], [0.499, 0.004, -1.951], [-2.449, 0.531, -0.356], [1.364, 1.792, 1.994], [-0.426, 1.682, 2.014], [2.937, -0.016, 2.825], [2.489, -1.729, 2.773], [2.534, -0.792, 1.272]]}

Double bond: C4=N5

**CC#C/C(C)=C/N**

{"atoms": ["C", "C", "C", "C", "C", "C", "N", "H", "H", "H", "H", "H", "H", "H", "H", "H"],
 "positions": [[-1.994, -1.473, -2.374], [-1.14, -0.836, -1.376], [-0.423, -0.327, -0.545], [0.387, 0.339, 0.425], [0.155, 1.814, 0.607], [1.304, -0.367, 1.112], [2.207, 0.137, 2.041], [-1.624, -2.468, -2.616], [-2.018, -0.89, -3.293], [-3.015, -1.573, -2.009], [0.88, 2.268, 1.28], [-0.843, 2.005, 1.0], [0.232, 2.328, -0.351], [1.419, -1.421, 0.902], [2.53, -0.538, 2.711], [1.942, 1.001, 2.483]]}

Double bond: C4=C6
Triple bond: C2#C3

**CS/C=N/C[N+](=O)[O-]**

{"atoms": ["C", "S", "C", "N", "C", "N", "O", "O", "H", "H", "H", "H", "H", "H"],
 "positions": [[1.661, 0.193, -2.04], [2.401, -0.012, -0.415], [0.986, -0.313, 0.526], [-0.188, -0.381, 0.035], [-1.24, -0.597, 0.977], [-1.989, 0.698, 1.207], [-1.324, 1.707, 1.352], [-3.205, 0.625, 1.275], [1.164, -0.724, -2.341], [0.944, 1.008, -2.017], [2.477, 0.423, -2.719], [1.203, -0.44, 1.589], [-0.906, -0.895, 1.976], [-1.982, -1.289, 0.596]]}

Double bonds: C3=N4, N6=O7